Computed acidities of O=C(CO)C(O)CO (isolated molecules, 298.15 K, from a machine-learned potential, ±0.5 kcal/mol):

ion formed,atom,deprotonation enthalpy (kcal/mol)
O=C(CO)C(O)C[O-],O,345.6
O=C([CH-]O)C(O)CO,C,347.0
O=C(CO)C([O-])CO,O,348.7
O=C(CO)[C-](O)CO,C,348.8
O=C(C[O-])C(O)CO,O,358.1